Computed proton affinities (isolated molecules, 298.15 K, ±0.02 eV):

C[Si](C)(C)NC(Cc1ccccc1)C(=O)O

ion formed: atom; proton affinity (eV)
C[Si](C)(C)[NH2+]C(Cc1ccccc1)C(=O)O: N; 10.040

Cc1ccc(C(N)C(=O)O)cc1

Cc1ccc(C([NH3+])C(=O)O)cc1: N; 9.600

Cc1ccc(NC(B(O)O)C(=O)O)cc1

Cc1ccc([NH2+]C(B(O)O)C(=O)O)cc1: N; 9.642
Cc1ccc(NC(B(O)O)C(O)=[OH+])cc1: O; 8.866

N#CC(N)C(=O)O

N#CC([NH3+])C(=O)O: N; 8.603
N#CC(N)C(O)=[OH+]: O; 8.148
[NH+]#CC(N)C(=O)O: N; 8.074

N#CC(Nc1cccs1)C(=O)O

N#CC([NH2+]c1cccs1)C(=O)O: N; 8.765
[NH+]#CC(Nc1cccs1)C(=O)O: N; 8.138

N#CCC(NBr)C(=O)O

N#CCC([NH2+]Br)C(=O)O: N; 8.666
[NH+]#CCC(NBr)C(=O)O: N; 8.369
N#CCC(NBr)C(O)=[OH+]: O; 8.189